# Interaction energies (computed, gas phase, molecules kept rigid in the shapes that they have in contact, zero with the same shapes far apart, from a machine-learned potential, ±0.4 kJ/mol)

## O=C/C=N/O and NC=O, H···O

| distance (Å) | interaction energy (kJ/mol) |
| --- | --- |
| 1.29 | -23 |
| 1.49 | -69 |
| 1.69 | -78 |
| 1.89 | -73 |
| 2.09 | -63 |
| 2.39 | -48 |
| 2.69 | -35 |
| 3.19 | -22 |
| 3.69 | -14 |
| 4.69 | -6 |
| 5.69 | -3 |
| 7.69 | -1 |

## CO[SiH2]CO and C=O, O···C

| distance (Å) | interaction energy (kJ/mol) |
| --- | --- |
| 2.41 | -23 |
| 2.61 | -32 |
| 2.81 | -34 |
| 3.01 | -33 |
| 3.21 | -29 |
| 3.51 | -24 |
| 3.81 | -18 |
| 4.31 | -11 |
| 4.81 | -7 |
| 5.81 | -3 |
| 6.81 | -1 |
| 8.81 | -1 |

## C[SiH2]C(F)F and CS, Si···S

| distance (Å) | interaction energy (kJ/mol) |
| --- | --- |
| 3.62 | -9 |
| 3.82 | -13 |
| 4.02 | -14 |
| 4.22 | -14 |
| 4.42 | -12 |
| 4.72 | -10 |
| 5.02 | -7 |
| 5.52 | -5 |
| 6.02 | -3 |
| 7.02 | -1 |
| 8.02 | -1 |
| 10.02 | 0 |

## C1CN=NC1 and Nc1ccccc1, N···N

| distance (Å) | interaction energy (kJ/mol) |
| --- | --- |
| 2.74 | -15 |
| 2.94 | -24 |
| 3.14 | -27 |
| 3.34 | -25 |
| 3.54 | -23 |
| 3.84 | -18 |
| 4.14 | -14 |
| 4.64 | -9 |
| 5.14 | -6 |
| 6.14 | -3 |
| 7.14 | -2 |
| 9.14 | -1 |

## CS and CP, S···P

| distance (Å) | interaction energy (kJ/mol) |
| --- | --- |
| 3.37 | -7 |
| 3.57 | -10 |
| 3.77 | -11 |
| 3.97 | -11 |
| 4.17 | -10 |
| 4.47 | -7 |
| 4.77 | -6 |
| 5.27 | -4 |
| 5.77 | -2 |
| 6.77 | -1 |
| 7.77 | 0 |
| 9.77 | 0 |

## N#CC/C=C/O and c1ccsc1, C···S

| distance (Å) | interaction energy (kJ/mol) |
| --- | --- |
| 3.47 | -11 |
| 3.67 | -19 |
| 3.87 | -21 |
| 4.07 | -20 |
| 4.27 | -18 |
| 4.57 | -14 |
| 4.87 | -11 |
| 5.37 | -7 |
| 5.87 | -5 |
| 6.87 | -2 |
| 7.87 | -1 |
| 9.87 | 0 |